**Calculated isomers (isolated molecules, 298.15 K, ±0.009 eV)**

C9H17NO:

isomer,enthalpy above the lowest of these (eV)
C1CC[C@@H]2CCO[C@H]2CNC1,0.000
C1CC[C@@H]2CCO[C@@H]2CNC1,0.106

C8H13F2NO:

isomer,enthalpy above the lowest of these (eV)
C=C[C@@H](N/C=C\CCO)C(F)F,0.000
C=C[C@@H](N/C=C/CCO)C(F)F,0.063